**Enthalpies of homolysis (computed, gas phase, 298.15 K, some bonds left out, ±0.5 kcal/mol)**

CSC1CCCC([N+](=O)[O-])O1

bond: radicals formed, enthalpy of homolysis (kcal/mol)
C-H: CSC1C[CH]CC([N+](=O)[O-])O1 + [H] (hydrogen atom), 99.7
C-H: [CH2]SC1CCCC([N+](=O)[O-])O1 + [H] (hydrogen atom), 95.3
C-H: CS[C]1CCCC([N+](=O)[O-])O1 + [H] (hydrogen atom), 92.5
C-S: [CH3] (methyl radical) + O=[N+]([O-])C1CCCC([S])O1, 75.4
C-S: C[S] + O=[N+]([O-])C1CCC[CH]O1, 72.4
C-N: CSC1CCC[CH]O1 + O=[N+][O-], 60.1

ClC1CCCC(Cl)O1

C-H: ClC1C[CH]CC(Cl)O1 + [H] (hydrogen atom), 99.8
C-H: Cl[C]1CCCC(Cl)O1 + [H] (hydrogen atom), 95.6
C-Cl: [Cl] (chlorine atom) + ClC1CCC[CH]O1, 82.9

ClC1CCCC(c2ccccc2)O1

C-H: ClC1CCCC(c2cc[c]cc2)O1 + [H] (hydrogen atom), 112.9
C-H: ClC1CCCC(c2[c]cccc2)O1 + [H] (hydrogen atom), 112.6
C-H: ClC1CCCC(c2c[c]ccc2)O1 + [H] (hydrogen atom), 112.5
C-C: ClC1CCC[CH]O1 + [c]1ccccc1 (phenyl radical), 101.8
C-H: ClC1CC[CH]C(c2ccccc2)O1 + [H] (hydrogen atom), 100.8
C-H: ClC1C[CH]CC(c2ccccc2)O1 + [H] (hydrogen atom), 99.8
C-H: Cl[C]1CCCC(c2ccccc2)O1 + [H] (hydrogen atom), 96.8
C-H: ClC1CCC[C](c2ccccc2)O1 + [H] (hydrogen atom), 86.2
C-Cl: [Cl] (chlorine atom) + [CH]1CCCC(c2ccccc2)O1, 85.2

ClC1CCCCO1

C-H: ClC1CC[CH]CO1 + [H] (hydrogen atom), 100.2
C-H: ClC1C[CH]CCO1 + [H] (hydrogen atom), 99.8
C-H: ClC1CCC[CH]O1 + [H] (hydrogen atom), 97.8
C-H: Cl[C]1CCCCO1 + [H] (hydrogen atom), 96.8
C-Cl: [Cl] (chlorine atom) + [CH]1CCCCO1, 85.3

FC(F)(F)C1CCCC(C(F)(F)F)O1

C-F: [F] (fluorine atom) + F[C](F)C1CCCC(C(F)(F)F)O1, 127.3
C-H: FC(F)(F)C1[CH]CCC(C(F)(F)F)O1 + [H] (hydrogen atom), 101.3
C-H: FC(F)(F)C1C[CH]CC(C(F)(F)F)O1 + [H] (hydrogen atom), 99.6
C-H: FC(F)(F)[C]1CCCC(C(F)(F)F)O1 + [H] (hydrogen atom), 96.5
C-C: F[C](F)F + FC(F)(F)C1CCC[CH]O1, 95.3

FC(F)(F)C1CCCC(C2CC2)O1

C-F: [F] (fluorine atom) + F[C](F)C1CCCC(C2CC2)O1, 127.6
C-H: FC(F)(F)C1CCCC(C2[CH]C2)O1 + [H] (hydrogen atom), 108.8
C-H: FC(F)(F)C1CCCC([C]2CC2)O1 + [H] (hydrogen atom), 107.8
C-H: FC(F)(F)C1[CH]CCC(C2CC2)O1 + [H] (hydrogen atom), 101.5
C-H: FC(F)(F)C1CC[CH]C(C2CC2)O1 + [H] (hydrogen atom), 100.8
C-H: FC(F)(F)C1C[CH]CC(C2CC2)O1 + [H] (hydrogen atom), 99.3
C-C: FC(F)(F)C1CCC[CH]O1 + [CH]1CC1, 98.1
C-C: F[C](F)F + [CH]1CCCC(C2CC2)O1, 96.1
C-H: FC(F)(F)[C]1CCCC(C2CC2)O1 + [H] (hydrogen atom), 95.4
C-H: FC(F)(F)C1CCC[C](C2CC2)O1 + [H] (hydrogen atom), 94.0

FC(F)(F)C1CCCC(Cc2ccccc2)O1

C-F: [F] (fluorine atom) + F[C](F)C1CCCC(Cc2ccccc2)O1, 127.6
C-H: FC(F)(F)C1CCCC(Cc2cc[c]cc2)O1 + [H] (hydrogen atom), 112.9
C-H: FC(F)(F)C1CCCC(Cc2c[c]ccc2)O1 + [H] (hydrogen atom), 112.6
C-H: FC(F)(F)C1CCCC(Cc2[c]cccc2)O1 + [H] (hydrogen atom), 112.4
C-C: [CH2]C1CCCC(C(F)(F)F)O1 + [c]1ccccc1 (phenyl radical), 104.3
C-H: FC(F)(F)C1[CH]CCC(Cc2ccccc2)O1 + [H] (hydrogen atom), 101.3
C-H: FC(F)(F)C1CC[CH]C(Cc2ccccc2)O1 + [H] (hydrogen atom), 100.8
C-H: FC(F)(F)C1C[CH]CC(Cc2ccccc2)O1 + [H] (hydrogen atom), 99.2
C-C: F[C](F)F + [CH]1CCCC(Cc2ccccc2)O1, 96.2
C-H: FC(F)(F)C1CCC[C](Cc2ccccc2)O1 + [H] (hydrogen atom), 95.6
C-H: FC(F)(F)[C]1CCCC(Cc2ccccc2)O1 + [H] (hydrogen atom), 95.6
C-H: FC(F)(F)C1CCCC([CH]c2ccccc2)O1 + [H] (hydrogen atom), 89.9
C-C: FC(F)(F)C1CCC[CH]O1 + [CH2]c1ccccc1 (benzyl radical), 77.5

FC(F)(F)C1CCCCO1

C-F: [F] (fluorine atom) + F[C](F)C1CCCCO1, 127.6
C-H: FC(F)(F)C1[CH]CCCO1 + [H] (hydrogen atom), 101.6
C-H: FC(F)(F)C1CC[CH]CO1 + [H] (hydrogen atom), 100.6
C-H: FC(F)(F)C1C[CH]CCO1 + [H] (hydrogen atom), 99.4
C-H: FC(F)(F)C1CCC[CH]O1 + [H] (hydrogen atom), 96.8
C-C: F[C](F)F + [CH]1CCCCO1, 96.0
C-H: FC(F)(F)[C]1CCCCO1 + [H] (hydrogen atom), 95.6